# Bond dissociation enthalpy by substituent, calculated (gas phase, 298.15 K, machine-learned potential, ±0.6 kcal/mol)

substituent  molecule                       product                                bond dissociation enthalpy (kcal/mol)
tert-butyl   CCc1c[nH]c2cc(C(C)(C)C)ccc12   CCc1c[nH]c2[c]c(C(C)(C)C)ccc12 + [H]   112.0
acetyl       CCc1c[nH]c2cc(C(C)=O)ccc12     CCc1c[nH]c2[c]c(C(C)=O)ccc12 + [H]     112.9
isopropyl    CCc1c[nH]c2cc(C(C)C)ccc12      CCc1c[nH]c2[c]c(C(C)C)ccc12 + [H]      112.9
methylthio   CCc1c[nH]c2cc(SC)ccc12         CCc1c[nH]c2[c]c(SC)ccc12 + [H]         113.0
vinyl        C=Cc1ccc2c(CC)c[nH]c2c1        C=Cc1[c]c2[nH]cc(CC)c2cc1 + [H]        113.0
methyl       CCc1c[nH]c2cc(C)ccc12          CCc1c[nH]c2[c]c(C)ccc12 + [H]          113.3
benzyl       CCc1c[nH]c2cc(Cc3ccccc3)ccc12  CCc1c[nH]c2[c]c(Cc3ccccc3)ccc12 + [H]  113.3
amino        CCc1c[nH]c2cc(N)ccc12          CCc1c[nH]c2[c]c(N)ccc12 + [H]          114.1
formyl       CCc1c[nH]c2cc(C=O)ccc12        CCc1c[nH]c2[c]c(C=O)ccc12 + [H]        114.3
hydroxy      CCc1c[nH]c2cc(O)ccc12          CCc1c[nH]c2[c]c(O)ccc12 + [H]          114.5
bromo        CCc1c[nH]c2cc(Br)ccc12         CCc1c[nH]c2[c]c(Br)ccc12 + [H]         114.6
cyano        CCc1c[nH]c2cc(C#N)ccc12        CCc1c[nH]c2[c]c(C#N)ccc12 + [H]        115.1

substituent     molecule                                 product                              bond dissociation enthalpy (kcal/mol)
dimethylamino   CN(C)c1cccnc1P(=O)(O)O                   CN(C)c1cc[c]nc1P(=O)(O)O + [H]       108.8
H               2-phosphonopyridine (O=P(O)(O)c1ccccn1)  O=P(O)(O)c1ccc[c]n1 + [H]            108.9
ethyl           CCc1cccnc1P(=O)(O)O                      CCc1cc[c]nc1P(=O)(O)O + [H]          109.2
vinyl           C=Cc1cccnc1P(=O)(O)O                     C=Cc1cc[c]nc1P(=O)(O)O + [H]         109.4
hydroxy         O=P(O)(O)c1ncccc1O                       O=P(O)(O)c1n[c]ccc1O + [H]           109.4
methylsulfonyl  CS(=O)(=O)c1cccnc1P(=O)(O)O              CS(=O)(=O)c1cc[c]nc1P(=O)(O)O + [H]  109.5
mercapto        O=P(O)(O)c1ncccc1S                       O=P(O)(O)c1n[c]ccc1S + [H]           109.6
fluoro          O=P(O)(O)c1ncccc1F                       O=P(O)(O)c1n[c]ccc1F + [H]           110.1

substituent     molecule             product                       bond dissociation enthalpy (kcal/mol)
bromo           NC(CO)CBr            NC([CH]O)CBr + [H]            93.3
hydroxy         NC(CO)CO             NC([CH]O)CO + [H]             93.6
nitro           NC(CO)C[N+](=O)[O-]  NC([CH]O)C[N+](=O)[O-] + [H]  93.6
fluoro          NC(CO)CF             NC([CH]O)CF + [H]             93.6
aminomethyl     NCCC(N)CO            NCCC(N)[CH]O + [H]            93.7
H               CC(N)CO              CC(N)[CH]O + [H]              93.8
dimethylamino   CN(C)CC(N)CO         CN(C)CC(N)[CH]O + [H]         94.0
cyano           N#CCC(N)CO           N#CCC(N)[CH]O + [H]           94.3
benzyl          NC(CO)CCc1ccccc1     NC([CH]O)CCc1ccccc1 + [H]     94.4
hydroxymethyl   NC(CO)CCO            NC([CH]O)CCO + [H]            95.0
methylsulfonyl  CS(=O)(=O)CC(N)CO    CS(=O)(=O)CC(N)[CH]O + [H]    95.5
acetamido       CC(=O)NCC(N)CO       CC(=O)NCC(N)[CH]O + [H]       95.7